Computed enthalpies of homolysis of CCCOC(=O)C=C[SiH3] (gas phase, 298.15 K, machine-learned potential, ±2 kJ/mol):

bond: radicals formed; enthalpy of homolysis (kJ/mol)
- C-C: [CH3] + [CH2]COC(=O)C=C[SiH3]; 380
- C-C: [CH2]C + [CH2]OC(=O)C=C[SiH3]; 373
- C-O: [CH2]CC + [O]C(=O)C=C[SiH3]; 381
- C-O: CCC[O] + O=[C]C=C[SiH3]; 422
- C-C: CCCO[C]=O + [CH]=C[SiH3]; 429
- C-Si: [CH]=CC(=O)OCCC + [SiH3]; 413
- C-H: [CH2]CCOC(=O)C=C[SiH3] + [H]; 427
- C-H: C[CH]COC(=O)C=C[SiH3] + [H]; 418
- C-H: CC[CH]OC(=O)C=C[SiH3] + [H]; 410
- C-H: CCCOC(=O)[C]=C[SiH3] + [H]; 459
- C-H: CCCOC(=O)C=[C][SiH3] + [H]; 437
- Si-H: CCCOC(=O)C=C[SiH2] + [H]; 376